Geometry and vibrations of C#C[C@H](O)CC(=O)CC(=O)OC, C8H10O4, calculated (gas phase, Å, at the energy minimum)

Vibrational wavenumbers, cm⁻¹: 10, 22, 51, 89, 119, 150, 164, 172, 212, 247, 260, 338, 397, 408, 493, 525, 563, 574, 597, 650, 669, 703, 761, 799, 868, 892, 929, 969, 1032, 1062, 1095, 1160, 1186, 1211, 1220, 1228, 1240, 1283, 1350, 1370, 1396, 1448, 1453, 1465, 1481, 1498, 1508, 1761, 1792, 2167, 3054, 3066, 3070, 3082, 3120, 3131, 3154, 3187, 3462, 3740
Zero-point energy: 4.656 eV
Entropy at 298.15 K (vibrations below 60 cm^-1 counted as 60): 477.7 J/(mol K)
Rotational constants (GHz): 2.047, 0.433, 0.412

22
C#C[C@H](O)CC(=O)CC(=O)OC C8H10O4
C 1.87 -3.32 -0.82
C 0.80 -3.07 -0.31
C -0.48 -2.72 0.32
O -1.59 -3.21 -0.41
C -0.56 -1.20 0.53
C -0.46 -0.45 -0.78
O -0.99 -0.86 -1.79
C 0.36 0.82 -0.82
C -0.12 1.86 0.16
O -1.01 1.71 0.95
O 0.60 2.98 0.04
C 0.20 4.04 0.93
H 2.79 -3.56 -1.28
H -0.53 -3.20 1.29
H -1.64 -2.68 -1.22
H 0.22 -0.88 1.21
H -1.52 -0.96 0.98
H 0.34 1.23 -1.83
H 1.40 0.57 -0.58
H 0.85 4.87 0.70
H 0.33 3.72 1.96
H -0.84 4.30 0.76